Conformers of C1CC[C@H]2C[C@@H]3NCC[C@@]23CC1, calculated (gas phase, atoms numbered as in the SMILES, hydrogens last, ±0.1 kcal/mol)

| conformer | shape | relative energy (kcal/mol) |
| --- | --- | --- |
| 1 | differs in other angles | 0.00 |
| 2 | differs in other angles | 0.83 |